# Isomers (calculated, isolated molecules, 298.15 K)

## C7H8O (±1.5 kJ/mol)

isomer	ΔH relative to the lowest isomer listed (kJ/mol)
C#C[C@H]1CCC=C1O	0
C#C/C=C/C(=O)CC	1
CC#C/C=C\CC=O	14
C=CCC#CC(C)=O	18
C#CC(=C)COC=C	105

## C12H11FO2 (±1 kJ/mol)

isomer	ΔH relative to the lowest isomer listed (kJ/mol)
CC(=O)/C=C/C(=O)Cc1ccc(F)cc1	0
CC(=O)/C=C\C(=O)Cc1ccc(F)cc1	14

## C10H12N4O3 (±3 kJ/mol)

isomer	ΔH relative to the lowest isomer listed (kJ/mol)
CC(=O)[C@]1([C@@H](O)c2nnc(C#N)[nH]2)CCCO1	0
O=C[C@H]1C[C@H](OC(=O)n2ncnn2)C[C@H]2C[C@H]21	117
COc1c(C(=O)OC#N)nnnc1C(C)(C)C	221
O=C(C#Cc1nnno1)N[C@H]1CCCOCC1	299

## C12H15N (±2 kJ/mol)

isomer	ΔH relative to the lowest isomer listed (kJ/mol)
CC(C)(C)c1c[nH]c2ccccc12	0
CC(C)[C@H](C#N)Cc1ccccc1	36
CC(C)C[C@H](C#N)c1ccccc1	41
C=CN1CC[C@H](c2ccccc2)C1	115
C=C[C@H]1CCN(c2ccccc2)C1	118
C#C[C@H](CN)Cc1ccc(C)cc1	196
C#CC[C@H](CN)c1ccc(C)cc1	199
C#CC[C@H](CN)Cc1ccccc1	203

## C12H13F (±2 kJ/mol)

isomer	ΔH relative to the lowest isomer listed (kJ/mol)
CC/C=C/C=C/c1ccc(F)cc1	0
C=CC/C=C/c1cccc(CF)c1	37
F/C=C\[C@H]1C[C@@H]1Cc1ccccc1	62
Cc1ccc(CC=C=CCF)cc1	82
Fc1ccc([C@H]2C[C@@H]2C2CC2)cc1	89

## C6H4ClNO (±1.7 kJ/mol)

isomer	ΔH relative to the lowest isomer listed (kJ/mol)
O=Cc1cccc(Cl)n1	0
O=Cc1ccc(Cl)nc1	4
O=Cc1cc(Cl)ccn1	6
O=Cc1ccc(Cl)cn1	8
O=Cc1ccnc(Cl)c1	9
O=Cc1ccncc1Cl	23